**Electron affinities of radicals (computed, isolated molecules, 298.15 K, ±2 kJ/mol)**

radical,anion,electron affinity (kJ/mol)
COC[N]C(=O)C(N)SC,COC[N-]C(=O)C(N)SC,304
COCNC(=O)[C](N)SC,COCNC(=O)[C-](N)SC,139
COC[N]C(=O)C(N)c1ccc(OC)cc1,COC[N-]C(=O)C(N)c1ccc(OC)cc1,300
COCNC(=O)[C](N)c1ccc(OC)cc1,COCNC(=O)[C-](N)c1ccc(OC)cc1,143
COCNC(=O)C([NH])c1ccc(OC)cc1,COCNC(=O)C([NH-])c1ccc(OC)cc1,167
COC[N]C(=O)C(N)c1ccccc1,COC[N-]C(=O)C(N)c1ccccc1,313
COCNC(=O)[C](N)c1ccccc1,COCNC(=O)[C-](N)c1ccccc1,140
COCNC(=O)C([NH])c1ccccc1,COCNC(=O)C([NH-])c1ccccc1,186
COc1ccc(C[N]C(=O)C(N)C(C)C)cc1,COc1ccc(C[N-]C(=O)C(N)C(C)C)cc1,294
COc1ccc(CNC(=O)[C](N)C(C)C)cc1,COc1ccc(CNC(=O)[C-](N)C(C)C)cc1,104
CP(C)[C](N)C(=O)NCC=O,CP(C)[C-](N)C(=O)NCC=O,153
CP(C)C(N)C(=O)[N]CC=O,CP(C)C(N)C(=O)[N-]CC=O,325
CP(C)C(N)C(=O)N[CH]C=O,CP(C)C(N)C(=O)N[CH-]C=O,187
CP(C)C[N]C(=O)C(N)C(F)(F)F,CP(C)C[N-]C(=O)C(N)C(F)(F)F,301
CP(C)CNC(=O)[C](N)C(F)(F)F,CP(C)CNC(=O)[C-](N)C(F)(F)F,178
CP(C)CNC(=O)C([NH])C(F)(F)F,CP(C)CNC(=O)C([NH-])C(F)(F)F,227